Calculated vibrations (gas phase, harmonic)

FC(F)(F)[C@@H]1O[C@H]1Br, C3H2BrF3O:

Harmonic vibrations (cm^-1): 61, 111, 170, 217, 333, 380, 433, 545, 566, 689, 743, 852, 897, 959, 1097, 1144, 1200, 1220, 1268, 1303, 1322, 1490, 3180, 3203
Zero-point energy: 33.4 kcal/mol
Entropy at 298.15 K (vibrations below 60 cm^-1 counted as 60): 373.0 J/(mol K)
Rotational constants (GHz): 3.799, 0.590, 0.570

FC(F)(F)[C@@H]1O[C@H]1CCl, C4H4ClF3O:

Harmonic vibrations (cm^-1): 43, 75, 110, 187, 231, 349, 382, 394, 456, 547, 590, 694, 784, 845, 869, 915, 990, 1078, 1103, 1160, 1198, 1209, 1222, 1271, 1303, 1325, 1391, 1497, 1536, 3099, 3159, 3161, 3174
Zero-point energy: 52.0 kcal/mol
Entropy at 298.15 K (vibrations below 60 cm^-1 counted as 60): 391.1 J/(mol K)
Rotational constants (GHz): 2.675, 0.716, 0.639

FC(F)(F)[C@@H]1O[C@@H]1c1ccc(Cl)cc1, C9H6ClF3O:

Harmonic vibrations (cm^-1): 29, 34, 54, 124, 145, 213, 233, 295, 312, 361, 410, 415, 465, 499, 530, 534, 611, 637, 658, 700, 744, 788, 828, 845, 884, 918, 962, 967, 989, 1036, 1097, 1120, 1122, 1140, 1194, 1197, 1200, 1224, 1273, 1313, 1330, 1341, 1411, 1438, 1503, 1538, 1622, 1652, 3124, 3152, 3180, 3205, 3217, 3219
Zero-point energy: 84.4 kcal/mol
Entropy at 298.15 K (vibrations below 60 cm^-1 counted as 60): 457.2 J/(mol K)
Rotational constants (GHz): 1.402, 0.299, 0.288